# Conformers of CO[C@H]1[C@H]2CNCC[C@@]2(NN)CN1CCCc1nnon1 (calculated, isolated molecules, atoms numbered as in the SMILES, hydrogens last, machine-learned potential, ±0.1 kcal/mol)

conformer,shape,ΔE (kcal/mol)
1,C1-O2-C3-C4 108°; C8-C9-N10-N11 73°; C9-N10-N11-H35 -144°; C12-N13-C14-C15 -80°; N13-C14-C15-C16 -79°; hydrogen bond N6-H···O2 2.21 Å,0.00
2,C1-O2-C3-C4 84°; C8-C9-N10-N11 -171°; C9-N10-N11-H35 30°; C12-N13-C14-C15 81°; N13-C14-C15-C16 48°,1.73
3,C1-O2-C3-C4 78°; C8-C9-N10-N11 56°; C9-N10-N11-H35 153°; C12-N13-C14-C15 71°; N13-C14-C15-C16 -177°; C3 on C4 equatorial; N10 on C9 equatorial; C12 on C9 axial,2.07
4,C1-O2-C3-C4 90°; C8-C9-N10-N11 57°; C9-N10-N11-H35 86°; C12-N13-C14-C15 -170°; N13-C14-C15-C16 51°; C3 on C4 axial; N10 on C9 axial; C12 on C9 equatorial,2.95